## Bond dissociation enthalpies (computed, isolated molecules, 298.15 K, ±1.9 kJ/mol)

### CC(C)(C)c1cscn1

bond	radicals formed	bond dissociation enthalpy (kJ/mol)
C-C	methyl radical, [CH3] + C[C](C)c1cscn1	321.7
C-H	[CH2]C(C)(C)c1cscn1 + hydrogen atom, [H]	429.8
C-C	tert-butyl radical, C[C](C)C + [c]1cscn1	435.0
C-H	CC(C)(C)c1cs[c]n1 + hydrogen atom, [H]	464.5
C-H	CC(C)(C)c1[c]scn1 + hydrogen atom, [H]	494.5

### NC(=O)CSCS

bond	radicals formed	bond dissociation enthalpy (kJ/mol)
C-S	[CH2]SCC(N)=O + sulfanyl radical, [SH]	283.9
C-S	NC(=O)C[S] + [CH2]S	284.5
C-S	[CH2]C(N)=O + [S]CS	300.2
C-C	N[C]=O + [CH2]SCS	340.1
S-H	NC(=O)CSC[S] + hydrogen atom, [H]	368.8
C-H	NC(=O)CS[CH]S + hydrogen atom, [H]	377.1
C-H	NC(=O)[CH]SCS + hydrogen atom, [H]	377.1
C-N	amino radical, [NH2] + O=[C]CSCS	418.2
N-H	[NH]C(=O)CSCS + hydrogen atom, [H]	473.3

### CC(O)CCC1CC1

bond	radicals formed	bond dissociation enthalpy (kJ/mol)
C-C	C[CH]O + [CH2]CC1CC1	360.8
C-C	methyl radical, [CH3] + O[CH]CCC1CC1	363.1
C-C	[CH2]C(C)O + [CH2]C1CC1	364.0
C-H	C[C](O)CCC1CC1 + hydrogen atom, [H]	394.4
C-O	C[CH]CCC1CC1 + hydroxyl radical, [OH]	399.9
C-H	CC(O)C[CH]C1CC1 + hydrogen atom, [H]	405.9
C-C	[CH2]CC(C)O + [CH]1CC1	408.3
C-H	CC(O)[CH]CC1CC1 + hydrogen atom, [H]	418.1
C-H	[CH2]C(O)CCC1CC1 + hydrogen atom, [H]	427.6
O-H	CC([O])CCC1CC1 + hydrogen atom, [H]	443.1
C-H	CC(O)CC[C]1CC1 + hydrogen atom, [H]	443.8
C-H	CC(O)CCC1[CH]C1 + hydrogen atom, [H]	454.6